Calculated bonds broken and formed (gas phase, 298.15 K, bond dissociation enthalpies in kJ/mol, from a machine-learned potential, ±3 kJ/mol)

CCNC(=O)C(N)c1ccc(OC)cc1 + N -> CON + CCNC(=O)C(N)c1ccccc1: ΔH 171.4 kJ/mol
  broken: O-C in CCNC(=O)C(N)c1ccc(OC)cc1 426.3, N-H in N 448.6
  formed: O-N in CON 231.3, C-H in CCNC(=O)C(N)c1ccccc1 472.2

CN(C)C(N)C(=O)NCC(C)(C)C + CCl -> CC + CN(C)C(N)C(=O)NCC(C)(C)Cl: ΔH -19.0 kJ/mol
  broken: C-C in CN(C)C(N)C(=O)NCC(C)(C)C 371.2, C-Cl in CCl 349.7
  formed: C-C in CC 376.5, C-Cl in CN(C)C(N)C(=O)NCC(C)(C)Cl 363.4